## Heats of reaction, computed (isolated molecules, 298.15 K, from a machine-learned potential, ±0.6 kcal/mol)

reaction: type; reaction enthalpy (kcal/mol); Gibbs energy of reaction (kcal/mol)
Nc1ccnc(Cl)c1 + O[N+](=O)[O-] → Nc1cc(Cl)ncc1[N+](=O)[O-] + O: nitration of the aromatic ring with nitric acid; -30.0; -28.8
Nc1ccnc(Cl)c1 + ClCl → Nc1ccnc(Cl)c1Cl + Cl: chlorination of the aromatic ring; -27.8; -27.1